## Calculated geometry (isolated molecules, Å, at the energy minimum)

22
C7H12FNO
H -0.9310 2.2975 0.4973
C 1.2660 0.8982 1.2962
C -0.5691 -1.6754 0.9400
F -0.1013 -2.3291 -2.0383
H -1.4695 0.8005 1.2567
C 0.3614 0.6188 0.0969
H 1.9546 0.8177 -1.3637
H 0.3393 1.0502 -2.0377
H 2.2672 0.4991 1.1282
H -2.2034 -2.7357 -0.0463
N -1.3596 -2.1877 -0.0661
H 1.0692 2.3119 -1.0452
H 1.2692 -1.3272 -0.2165
C 0.2764 -0.8955 -0.0854
H 1.3530 1.9731 1.4580
O -0.6146 -1.7779 2.1340
C -1.0192 1.2204 0.3568
H -1.6996 1.0548 -0.4799
C -0.6985 -1.4869 -1.1259
C 0.9661 1.2328 -1.1635
H 0.8639 0.4411 2.1997
H -1.3206 -0.8008 -1.6953
SMILES: CC(C)(C)[C@H]1C(=O)N[C@@H]1F

20
C4H11N3O2
C 1.0619 -0.3865 -1.2255
H 2.4035 2.0097 -1.2771
O -2.9659 -1.2939 1.2260
H 2.4042 -0.3548 0.4348
H -2.6995 -2.0764 0.7199
N -0.0894 0.0061 -0.4463
C -2.2394 -0.2326 0.6619
N -1.7331 0.6964 1.6344
O -1.1821 -1.9869 -0.5651
N 2.2715 1.5466 -0.3873
H -2.5005 1.1867 2.0722
C -1.1009 -0.8275 -0.1750
H -2.8800 0.3344 -0.0217
H 3.1939 -0.2466 -1.1395
H -0.0813 0.9073 0.0064
H 3.0081 1.8709 0.2228
H 0.9953 0.0348 -2.2328
C 2.3338 0.0951 -0.5553
H -1.2497 0.1875 2.3646
H 1.0495 -1.4702 -1.3174
SMILES: NCCNC(=O)[C@H](N)O

34
C13H17F3O
H 2.3527 -1.3321 -0.1111
C -1.8854 -1.3359 0.3233
C 3.4750 0.1801 0.3597
H -0.2264 -2.6757 0.7961
H -3.7735 -2.2471 -0.1421
C -0.9821 -0.1961 -0.1302
C -1.1309 -2.6634 0.1883
H 2.2523 0.8715 1.9677
H -0.8478 -2.8429 -0.8494
H 3.6937 0.4343 -0.6790
H -2.8101 -0.1782 1.9125
H -1.7668 -3.4864 0.5169
C 1.1156 1.0408 0.1815
F 1.1712 3.6616 -2.3733
C -3.1636 -1.4207 -0.5066
F 2.8854 2.6211 -1.6012
C -2.2758 -1.1206 1.7898
C 1.6392 3.0211 -1.2990
C -0.4414 1.6797 -1.5568
H -2.9494 -1.6032 -1.5599
H -2.9263 -1.9302 2.1231
O 3.0972 -1.1816 0.4759
H 4.3931 0.2819 0.9346
C 0.7577 1.8776 -0.8873
H -2.2216 0.5235 -1.7360
C 0.2273 0.0290 0.5362
C 2.4227 1.1362 0.9239
H -1.4022 -1.1017 2.4399
F 1.7597 3.9376 -0.3252
H 2.8249 2.1469 0.9019
H -3.7551 -0.5085 -0.4259
C -1.3000 0.6488 -1.1889
H -0.7102 2.3335 -2.3723
H 0.5009 -0.6008 1.3728
SMILES: CC(C)(C)c1ccc(C(F)(F)F)c(CCO)c1

18
C6H9NOS
O 1.3065 1.4768 -0.8303
S -0.1231 0.6939 1.3083
H -3.2181 -0.4176 -0.7929
H -0.0954 -0.1279 -2.2710
H 1.9810 1.7870 1.7393
H 1.0888 1.3508 3.2109
H -0.6973 -2.1622 -0.7955
H 0.7189 2.2365 -0.7626
C -1.2901 -1.2604 -0.8996
C 1.3956 1.0120 2.2248
C 0.5878 0.3692 -0.3350
N 2.3035 -1.6125 -0.1358
C -2.6050 -1.3041 -0.6979
H -3.1007 -2.2260 -0.4327
H 1.9789 0.0993 2.3202
C 1.5638 -0.7293 -0.2342
H -1.2408 0.8312 -1.3295
C -0.5543 -0.0167 -1.2866
SMILES: C=CC[C@](O)(C#N)SC